Conformers of O=C(O)OB(OCCC[C@@H]1CO1)[C@H]1C[C@H](B(O)OCCO)CS1 (calculated, isolated molecules, atoms numbered as in the SMILES, hydrogens last, ±0.004 eV)

conformer	shape	ΔE (eV)
1	O1-C2-O3-H24 -180°; O1-C2-O4-B5 175°; C2-O4-B5-O6 7°; O4-B5-O6-C7 -174°; B5-O6-C7-C8 110°; hydrogen bond O3-H···O6 1.74 Å	0.000
2	O1-C2-O3-H24 0°; O1-C2-O4-B5 -156°; C2-O4-B5-O6 52°; O4-B5-O6-C7 1°; B5-O6-C7-C8 145°	0.199
3	O1-C2-O3-H24 1°; O1-C2-O4-B5 6°; C2-O4-B5-O6 67°; O4-B5-O6-C7 -2°; B5-O6-C7-C8 -115°	0.291
4	O1-C2-O3-H24 -1°; O1-C2-O4-B5 140°; C2-O4-B5-O6 166°; O4-B5-O6-C7 1°; B5-O6-C7-C8 148°	0.292